**Conformers (calculated, gas phase, atoms numbered as in the SMILES, hydrogens last, machine-learned potential, ±0.4 kJ/mol)**

N#Cc1ccc(/C=C\[C@H]2C[C@@H]2C(N)=O)cc1:

| conformer | shape | relative energy (kJ/mol) |
| --- | --- | --- |
| 1 | C5-C6-C7-C8 -148°; C7-C8-C9-C10 167°; C10-C11-C12-N13 149°; C11-C12-N13-H25 -10° | 0.0 |
| 2 | C5-C6-C7-C8 -149°; C7-C8-C9-C10 169°; C10-C11-C12-N13 150°; C11-C12-N13-H25 -9° | 0.0 |
| 3 | C5-C6-C7-C8 146°; C7-C8-C9-C10 -120°; C10-C11-C12-N13 144°; C11-C12-N13-H25 176° | 1.2 |
| 4 | C5-C6-C7-C8 -148°; C7-C8-C9-C10 47°; C10-C11-C12-N13 146°; C11-C12-N13-H25 -175° | 6.7 |

N#Cc1ccc(/C=C/[C@H]2C[C@H]2CN)cc1:

| conformer | shape | relative energy (kJ/mol) |
| --- | --- | --- |
| 1 | C5-C6-C7-C8 -170°; C7-C8-C9-C10 150°; C10-C11-C12-N13 150°; C11-C12-N13-H26 179° | 0.0 |
| 2 | C5-C6-C7-C8 -157°; C7-C8-C9-C10 22°; C10-C11-C12-N13 147°; C11-C12-N13-H26 177° | 5.5 |
| 3 | C5-C6-C7-C8 -165°; C7-C8-C9-C10 22°; C10-C11-C12-N13 -85°; C11-C12-N13-H26 178° | 7.5 |
| 4 | C5-C6-C7-C8 -178°; C7-C8-C9-C10 20°; C10-C11-C12-N13 -85°; C11-C12-N13-H26 179° | 7.8 |
| 5 | C5-C6-C7-C8 -177°; C7-C8-C9-C10 18°; C10-C11-C12-N13 -81°; C11-C12-N13-H26 55° | 7.9 |

N#Cc1ccc(/C=C/[C@H]2C[C@@H]2CN)cc1:

| conformer | shape | relative energy (kJ/mol) |
| --- | --- | --- |
| 1 | C5-C6-C7-C8 -174°; C7-C8-C9-C10 146°; C10-C11-C12-N13 85°; C11-C12-N13-H26 -63° | 0.0 |
| 2 | C5-C6-C7-C8 -16°; C7-C8-C9-C10 -93°; C10-C11-C12-N13 -156°; C11-C12-N13-H26 64° | 4.6 |
| 3 | C5-C6-C7-C8 18°; C7-C8-C9-C10 19°; C10-C11-C12-N13 -155°; C11-C12-N13-H26 -178° | 5.1 |
| 4 | C5-C6-C7-C8 -5°; C7-C8-C9-C10 9°; C10-C11-C12-N13 -30°; C11-C12-N13-H26 -162° | 7.3 |

N#Cc1ccc(/C=C\[C@H]2C[C@H]2CN)cc1:

| conformer | shape | relative energy (kJ/mol) |
| --- | --- | --- |
| 1 | C5-C6-C7-C8 36°; C7-C8-C9-C10 172°; C10-C11-C12-N13 148°; C11-C12-N13-H26 170° | 0.0 |
| 2 | C5-C6-C7-C8 33°; C7-C8-C9-C10 175°; C10-C11-C12-N13 148°; C11-C12-N13-H26 169° | 0.0 |
| 3 | C5-C6-C7-C8 35°; C7-C8-C9-C10 166°; C10-C11-C12-N13 147°; C11-C12-N13-H26 61° | 2.9 |
| 4 | C5-C6-C7-C8 -140°; C7-C8-C9-C10 173°; C10-C11-C12-N13 157°; C11-C12-N13-H26 71° | 5.3 |
| 5 | C5-C6-C7-C8 -147°; C7-C8-C9-C10 170°; C10-C11-C12-N13 -90°; C11-C12-N13-H26 62° | 5.7 |

N#Cc1ccc(/C=C/[C@H]2C[C@H]2CO)cc1:

| conformer | shape | relative energy (kJ/mol) |
| --- | --- | --- |
| 1 | C5-C6-C7-C8 3°; C7-C8-C9-C10 152°; C10-C11-C12-O13 146°; C11-C12-O13-H26 -54° | 0.0 |
| 2 | C5-C6-C7-C8 -172°; C7-C8-C9-C10 151°; C10-C11-C12-O13 19°; C11-C12-O13-H26 -180° | 5.4 |
| 3 | C5-C6-C7-C8 -171°; C7-C8-C9-C10 17°; C10-C11-C12-O13 150°; C11-C12-O13-H26 175° | 5.6 |
| 4 | C5-C6-C7-C8 -164°; C7-C8-C9-C10 21°; C10-C11-C12-O13 147°; C11-C12-O13-H26 65° | 6.6 |
| 5 | C5-C6-C7-C8 -168°; C7-C8-C9-C10 165°; C10-C11-C12-O13 33°; C11-C12-O13-H26 88° | 10.3 |

N#Cc1ccc(/C=C\[C@H]2C[C@@H]2CO)cc1:

| conformer | shape | relative energy (kJ/mol) |
| --- | --- | --- |
| 1 | C5-C6-C7-C8 36°; C7-C8-C9-C10 165°; C10-C11-C12-O13 -145°; C11-C12-O13-H26 -70° | 0.0 |
| 2 | C5-C6-C7-C8 -147°; C7-C8-C9-C10 47°; C10-C11-C12-O13 -154°; C11-C12-O13-H26 55° | 9.6 |
| 3 | C5-C6-C7-C8 -45°; C7-C8-C9-C10 -142°; C10-C11-C12-O13 -161°; C11-C12-O13-H26 48° | 10.0 |
| 4 | C5-C6-C7-C8 147°; C7-C8-C9-C10 -120°; C10-C11-C12-O13 -39°; C11-C12-O13-H26 79° | 10.3 |